# Conformers (calculated, gas phase, atoms numbered as in the SMILES, hydrogens last, from a machine-learned potential, ±0.4 kJ/mol)

## FC(F)(F)[C@H]1NC[C@@H]2CCCCC[C@@H]21

conformer: shape | ΔE (kJ/mol)
- 1: F1-C2-C5-N6 -176° | 0.0
- 2: F1-C2-C5-N6 -59° | 5.8
- 3: F1-C2-C5-N6 178° | 8.6
- 4: F1-C2-C5-N6 60° | 11.4

## CC(=O)OCC[C@H](C)C(F)(F)F

- 1: C1-C2-O4-C5 180°; C2-O4-C5-C6 -179°; O4-C5-C6-C7 -58°; C5-C6-C7-C8 -59°; C6-C7-C9-F10 -57° | 0.0
- 2: C1-C2-O4-C5 -180°; C2-O4-C5-C6 -84°; O4-C5-C6-C7 -54°; C5-C6-C7-C8 -60°; C6-C7-C9-F10 63° | 1.1
- 3: C1-C2-O4-C5 179°; C2-O4-C5-C6 -84°; O4-C5-C6-C7 -175°; C5-C6-C7-C8 -66°; C6-C7-C9-F10 -178° | 3.5
- 4: C1-C2-O4-C5 180°; C2-O4-C5-C6 -180°; O4-C5-C6-C7 -175°; C5-C6-C7-C8 -64°; C6-C7-C9-F10 62° | 3.9
- 5: C1-C2-O4-C5 -179°; C2-O4-C5-C6 83°; O4-C5-C6-C7 -176°; C5-C6-C7-C8 -61°; C6-C7-C9-F10 -177° | 4.1

## O=P(O)(O)Oc1cccc(CO)c1

- 1: O1-P2-O3-H14 -20°; O1-P2-O4-H15 -17°; O1-P2-O5-C6 -60°; P2-O5-C6-C7 -126°; C9-C10-C11-O12 -38° | 0.0
- 2: O1-P2-O3-H14 -9°; O1-P2-O4-H15 -15°; O1-P2-O5-C6 -63°; P2-O5-C6-C7 55°; C9-C10-C11-O12 -43° | 0.6
- 3: O1-P2-O3-H14 19°; O1-P2-O4-H15 16°; O1-P2-O5-C6 61°; P2-O5-C6-C7 -56°; C9-C10-C11-O12 -173° | 3.6

## C/N=C(/Cc1ccc(OC)cc1)OC(C)=O

- 1: N2-C3-C4-C5 -124°; C3-C4-C5-C6 -109°; C7-C8-O9-C10 178°; N2-C3-O13-C14 74°; C3-O13-C14-C15 174° | 0.0
- 2: N2-C3-C4-C5 131°; C3-C4-C5-C6 112°; C7-C8-O9-C10 1°; N2-C3-O13-C14 136°; C3-O13-C14-C15 164° | 0.3
- 3: N2-C3-C4-C5 123°; C3-C4-C5-C6 114°; C7-C8-O9-C10 0°; N2-C3-O13-C14 -73°; C3-O13-C14-C15 -175° | 0.7
- 4: N2-C3-C4-C5 -131°; C3-C4-C5-C6 -109°; C7-C8-O9-C10 -180°; N2-C3-O13-C14 -135°; C3-O13-C14-C15 -165° | 0.9

## C/N=C(\Cc1ccc(OC)cc1)OC(C)=O

- 1: N2-C3-C4-C5 151°; C3-C4-C5-C6 -68°; C7-C8-O9-C10 -180°; N2-C3-O13-C14 120°; C3-O13-C14-C15 170° | 0.0
- 2: N2-C3-C4-C5 -148°; C3-C4-C5-C6 -109°; C7-C8-O9-C10 -179°; N2-C3-O13-C14 -122°; C3-O13-C14-C15 -169° | 0.8
- 3: N2-C3-C4-C5 -66°; C3-C4-C5-C6 136°; C7-C8-O9-C10 -1°; N2-C3-O13-C14 -115°; C3-O13-C14-C15 -179° | 4.0
- 4: N2-C3-C4-C5 -67°; C3-C4-C5-C6 -41°; C7-C8-O9-C10 1°; N2-C3-O13-C14 -115°; C3-O13-C14-C15 -179° | 4.0

## CC#CC[C@](N)(O)CC

- 1: C3-C4-C5-N6 64°; C4-C5-N6-H15 -171°; C4-C5-O7-H17 52°; C4-C5-C8-C9 -178° | 0.0
- 2: C3-C4-C5-N6 65°; C4-C5-N6-H15 -171°; C4-C5-O7-H17 51°; C4-C5-C8-C9 -58° | 0.8
- 3: C3-C4-C5-N6 177°; C4-C5-N6-H15 -178°; C4-C5-O7-H17 -54°; C4-C5-C8-C9 -56° | 2.4
- 4: C3-C4-C5-N6 174°; C4-C5-N6-H15 -179°; C4-C5-O7-H17 -51°; C4-C5-C8-C9 -178° | 3.1
- 5: C3-C4-C5-N6 -64°; C4-C5-N6-H15 -48°; C4-C5-O7-H17 166°; C4-C5-C8-C9 55° | 4.7